Computed electron affinities of radicals (isolated molecules, 298.15 K, ±2 kJ/mol)

| radical | anion | electron affinity (kJ/mol) |
| --- | --- | --- |
| CC(C)(C)C(CC(F)F)=N[O] | CC(C)(C)C(CC(F)F)=N[O-] | 188.0 |
| NCC=C(O)C[CH]C(=O)O | NCC=C(O)C[CH-]C(=O)O | 220.7 |
| NCC=C(O)CCC([O])=O | NCC=C(O)CCC(=O)[O-] | 387.4 |
| [CH2]S(=O)(=O)N1CCC(Br)CC1 | [CH2-]S(=O)(=O)N1CCC(Br)CC1 | 234.5 |
| NCC[N]C(=O)C(CCl)c1ccccc1 | NCC[N-]C(=O)C(CCl)c1ccccc1 | 310.9 |
| [O]c1ccc2ccc(F)nc2c1 | [O-]c1ccc2ccc(F)nc2c1 | 275.7 |